**Heats of reaction, computed (isolated molecules, 298.15 K, ±1.8 to 4 kJ/mol)**

reaction	type	heat of reaction (kJ/mol)	ΔG (kJ/mol)
O=COCF + OO (hydrogen peroxide) = O=C(O)OCF + O (water)	oxidation of the C(=O)-H group with hydrogen peroxide	-341.5	-335.9
O=COCF + ClCl (chlorine) = O=COC(F)Cl + Cl (hydrogen chloride)	chlorination of a saturated carbon	-117.2	-115.1
O=COCF + O (water) = O=CO (formic acid) + OCF	hydrolysis of the C(=O)-O bond	-3.1	-7.6
N#CCSC[N+](=O)[O-] + 3 [H][H] (hydrogen) = N#CCSCN + 2 O (water)	reduction of the nitro group with hydrogen	-451.8	-438.8
N#CCSC[N+](=O)[O-] + ClCl (chlorine) = N#CCSC(Cl)[N+](=O)[O-] + Cl (hydrogen chloride)	chlorination of a saturated carbon	-87.6	-85.2
N#CCSC[N+](=O)[O-] + C (methane) = C#N (hydrogen cyanide) + CCSC[N+](=O)[O-]	exchange of groups with methane	23.9	21.1
N#CCSC[N+](=O)[O-] + O (water) = NC(=O)CSC[N+](=O)[O-]	addition of water to the C≡N bond	-85.9	-36.5
N#CCSC[N+](=O)[O-] + ClCl (chlorine) = N#CC(Cl)SC[N+](=O)[O-] + Cl (hydrogen chloride)	chlorination of a saturated carbon	-87.4	-85.2
N#CCSC[N+](=O)[O-] + OO (hydrogen peroxide) = N#CCS(=O)C[N+](=O)[O-] + O (water)	oxidation of the sulfur atom with hydrogen peroxide	-192.1	-186.3
N#CCSC[N+](=O)[O-] + C (methane) = CC#N (acetonitrile) + CSC[N+](=O)[O-]	exchange of groups with methane	-6.5	-13.5
COC(O)(CCl)CP(C)C + O (water) = COC(O)(CO)CP(C)C + Cl (hydrogen chloride)	exchange of chlorine for hydroxyl	13.0	16.4
COC(O)(CCl)CP(C)C + ClCl (chlorine) = CP(C)CC(O)(CCl)OCCl + Cl (hydrogen chloride)	chlorination of a saturated carbon	-128.3	-124.4
COC(O)(CCl)CP(C)C + ClCl (chlorine) = COC(O)(CCl)C(Cl)P(C)C + Cl (hydrogen chloride)	chlorination of a saturated carbon	-116.5	-111.3
COC(O)(CCl)CP(C)C = COC(=CCl)CP(C)C + O (water)	loss of water	64.8	18.6
COC(O)(CCl)CP(C)C = COC(=CP(C)C)CCl + O (water)	loss of water	57.6	8.5
COC(O)(CCl)CP(C)C + C (methane) = CCP(C)C + COC(O)CCl	exchange of groups with methane	30.0	17.6
COC(O)(CCl)CP(C)C + C (methane) = CCl (chloromethane) + COC(C)(O)CP(C)C	exchange of groups with methane	7.8	2.5
CC(=O)OC1CC(C(=O)O)CO1 + ClCl (chlorine) = CC(=O)OC1(Cl)CC(C(=O)O)CO1 + Cl (hydrogen chloride)	chlorination of a saturated carbon	-118.2	-116.1
CC(=O)OC1CC(C(=O)O)CO1 + CN (methylamine) = CNC(=O)C1COC(OC(C)=O)C1 + O (water)	condensation of the acid with methylamine	-26.5	-26.1
CC(=O)OC1CC(C(=O)O)CO1 + C (methane) = CC (ethane) + O=COC1CC(C(=O)O)CO1	exchange of groups with methane	46.0	41.0
CC(=O)OC1CC(C(=O)O)CO1 + CO (methanol) = COC(=O)C1COC(OC(C)=O)C1 + O (water)	esterification with methanol	-21.7	-16.1
CC(=O)OC1CC(C(=O)O)CO1 + O (water) = CC(=O)O (acetic acid) + O=C(O)C1COC(O)C1	hydrolysis of the C(=O)-O bond	3.0	-3.6
CC(=O)OC1CC(C(=O)O)CO1 + ClCl (chlorine) = CC(=O)OC1CC(Cl)(C(=O)O)CO1 + Cl (hydrogen chloride)	chlorination of a saturated carbon	-106.6	-105.5
CC(=O)OC1CC(C(=O)O)CO1 = CC(=O)OC1CCCO1 + O=C=O (carbon dioxide)	loss of carbon dioxide	-25.5	-74.6
CC(=O)OC1CC(C(=O)O)CO1 + C (methane) = CC(=O)OC1CC(C)CO1 + O=CO (formic acid)	exchange of groups with methane	36.0	24.1
C=Cc1cc2cccc(C(F)(F)F)c2[nH]1 + C (methane) = C=Cc1cc2cccc(C)c2[nH]1 + FC(F)F (fluoroform)	exchange of groups with methane	22.2	12.6
C=Cc1cc2cccc(C(F)(F)F)c2[nH]1 + BrBr (bromine) = FC(F)(F)c1cccc2cc(C(Br)CBr)[nH]c12	addition of bromine to the C=C bond	-103.0	-52.9
C=Cc1cc2cccc(C(F)(F)F)c2[nH]1 + Br (hydrogen bromide) = FC(F)(F)c1cccc2cc(CCBr)[nH]c12	addition of hydrogen bromide to the C=C bond	-58.6	-11.5
C=Cc1cc2cccc(C(F)(F)F)c2[nH]1 + O (water) = CC(O)c1cc2cccc(C(F)(F)F)c2[nH]1	addition of water to the C=C bond	-37.5	9.7
C=Cc1cc2cccc(C(F)(F)F)c2[nH]1 + C=CC=C (1,3-butadiene) = FC(F)(F)c1cccc2cc(C3CC=CCC3)[nH]c12	Diels-Alder reaction with 1,3-butadiene	-156.6	-91.7
C=Cc1cc2cccc(C(F)(F)F)c2[nH]1 + O[N+](=O)[O-] (nitric acid) = C=Cc1cc2ccc([N+](=O)[O-])c(C(F)(F)F)c2[nH]1 + O (water)	nitration of the aromatic ring with nitric acid	-96.9	-89.4
C=Cc1cc2cccc(C(F)(F)F)c2[nH]1 + C (methane) = C=C (ethylene) + Cc1cc2cccc(C(F)(F)F)c2[nH]1	exchange of groups with methane	31.3	26.6
C=Cc1cc2cccc(C(F)(F)F)c2[nH]1 + Br (hydrogen bromide) = CC(Br)c1cc2cccc(C(F)(F)F)c2[nH]1	addition of hydrogen bromide to the C=C bond	-67.5	-21.1